**Conformers (calculated, gas phase, atoms numbered as in the SMILES, hydrogens last, from a machine-learned potential, ±0.004 eV)**

O=C(O)C[C@@H]1C=C[C@H](c2ccccc2)C=C1

| conformer | shape | energy above the lowest (eV) |
| --- | --- | --- |
| 1 | O1-C2-O3-H17 1°; O1-C2-C4-C5 15°; C2-C4-C5-C6 -169°; C7-C8-C9-C10 -63° | 0.000 |
| 2 | O1-C2-O3-H17 -1°; O1-C2-C4-C5 -15°; C2-C4-C5-C6 -66°; C7-C8-C9-C10 -61° | 0.001 |
| 3 | O1-C2-O3-H17 2°; O1-C2-C4-C5 -80°; C2-C4-C5-C6 66°; C7-C8-C9-C10 -46° | 0.028 |
| 4 | O1-C2-O3-H17 0°; O1-C2-C4-C5 -116°; C2-C4-C5-C6 -176°; C7-C8-C9-C10 -66° | 0.040 |
| 5 | O1-C2-O3-H17 1°; O1-C2-C4-C5 30°; C2-C4-C5-C6 61°; C7-C8-C9-C10 -68° | 0.067 |

O=C(O)C[C@@H]1C=C[C@@H](c2ccccc2)C=C1

| conformer | shape | energy above the lowest (eV) |
| --- | --- | --- |
| 1 | O1-C2-O3-H17 1°; O1-C2-C4-C5 14°; C2-C4-C5-C6 -169°; C7-C8-C9-C10 64° | 0.000 |
| 2 | O1-C2-O3-H17 0°; O1-C2-C4-C5 -124°; C2-C4-C5-C6 -177°; C7-C8-C9-C10 -113° | 0.041 |
| 3 | O1-C2-O3-H17 2°; O1-C2-C4-C5 -83°; C2-C4-C5-C6 64°; C7-C8-C9-C10 63° | 0.076 |

O=C(O)C[C@@H]1C=C[C@H](c2cccs2)C=C1

| conformer | shape | energy above the lowest (eV) |
| --- | --- | --- |
| 1 | O1-C2-O3-H16 1°; O1-C2-C4-C5 12°; C2-C4-C5-C6 -169°; C7-C8-C9-C10 117° | 0.000 |
| 2 | O1-C2-O3-H16 -1°; O1-C2-C4-C5 -13°; C2-C4-C5-C6 -67°; C7-C8-C9-C10 -61° | 0.037 |
| 3 | O1-C2-O3-H16 3°; O1-C2-C4-C5 -82°; C2-C4-C5-C6 66°; C7-C8-C9-C10 -37° | 0.046 |
| 4 | O1-C2-O3-H16 -1°; O1-C2-C4-C5 -127°; C2-C4-C5-C6 -178°; C7-C8-C9-C10 118° | 0.047 |
| 5 | O1-C2-O3-H16 4°; O1-C2-C4-C5 -89°; C2-C4-C5-C6 61°; C7-C8-C9-C10 126° | 0.061 |

O=C(O)C[C@@H]1C=C[C@@H](c2cccs2)C=C1

| conformer | shape | energy above the lowest (eV) |
| --- | --- | --- |
| 1 | O1-C2-O3-H16 -1°; O1-C2-C4-C5 -14°; C2-C4-C5-C6 -66°; C7-C8-C9-C10 -123° | 0.000 |
| 2 | O1-C2-O3-H16 -1°; O1-C2-C4-C5 -13°; C2-C4-C5-C6 -66°; C7-C8-C9-C10 54° | 0.021 |
| 3 | O1-C2-O3-H16 2°; O1-C2-C4-C5 -82°; C2-C4-C5-C6 64°; C7-C8-C9-C10 -117° | 0.071 |

O=C[C@@H]1C=C[C@@H](C2CCC2)C=C1

| conformer | shape | energy above the lowest (eV) |
| --- | --- | --- |
| 1 | O1-C2-C3-C4 -120°; C5-C6-C7-C8 -170° | 0.000 |
| 2 | O1-C2-C3-C4 -7°; C5-C6-C7-C8 -170° | 0.041 |
| 3 | O1-C2-C3-C4 -120°; C5-C6-C7-C8 69° | 0.042 |
| 4 | O1-C2-C3-C4 -120°; C5-C6-C7-C8 -69° | 0.054 |
| 5 | O1-C2-C3-C4 -115°; C5-C6-C7-C8 52° | 0.066 |

O=C[C@@H]1C=C[C@H](CCO)C=C1

| conformer | shape | energy above the lowest (eV) |
| --- | --- | --- |
| 1 | O1-C2-C3-C4 105°; C5-C6-C7-C8 -64°; C6-C7-C8-O9 -75°; C7-C8-O9-H21 98°; hydrogen bond O9-H···O1 2.06 Å | 0.000 |
| 2 | O1-C2-C3-C4 -119°; C5-C6-C7-C8 176°; C6-C7-C8-O9 -56°; C7-C8-O9-H21 -67° | 0.066 |
| 3 | O1-C2-C3-C4 94°; C5-C6-C7-C8 -79°; C6-C7-C8-O9 65°; C7-C8-O9-H21 -102°; hydrogen bond O9-H···O1 2.03 Å | 0.073 |
| 4 | O1-C2-C3-C4 -119°; C5-C6-C7-C8 -64°; C6-C7-C8-O9 180°; C7-C8-O9-H21 179° | 0.079 |
| 5 | O1-C2-C3-C4 -118°; C5-C6-C7-C8 175°; C6-C7-C8-O9 -174°; C7-C8-O9-H21 -176° | 0.097 |